Reaction enthalpies from bond strengths (computed, gas phase, 298.15 K, bond dissociation enthalpies in kJ/mol, from a machine-learned potential, ±3 kJ/mol)

Cc1ccc(O)nn1 + Br -> Oc1ccc(Br)nn1 + C; broken C-C in Cc1ccc(O)nn1 428.2, Br-H in Br 364.7; formed C-Br in Oc1ccc(Br)nn1 326.2, C-H in C 438.0; ΔH 792.9 - 764.2 = 28.7 kJ/mol

CC(CC(=O)O)Cc1ccccc1 + BrBr -> CC(Br)Cc1ccccc1 + O=C(O)CBr; broken C-C in CC(CC(=O)O)Cc1ccccc1 359.3, Br-Br in BrBr 192.5; formed C-Br in CC(Br)Cc1ccccc1 300.7, C-Br in O=C(O)CBr 259.6; ΔH 551.8 - 560.3 = -8.5 kJ/mol

COC(=O)c1cccc(NCC2CC2)c1 + O -> Oc1cccc(NCC2CC2)c1 + COC=O; broken C-C in COC(=O)c1cccc(NCC2CC2)c1 451.6, O-H in O 496.4; formed C-O in Oc1cccc(NCC2CC2)c1 466.8, C-H in COC=O 415.9; ΔH 948.0 - 882.7 = 65.3 kJ/mol